## Bond strengths, computed (gas phase, 298.15 K, machine-learned potential, ±0.02 eV)

### COc1ccc2ccc(C=O)nc2c1

bond: radicals formed | bond dissociation enthalpy (eV)
C-O: methyl radical, [CH3] + [O]c1ccc2ccc(C=O)nc2c1 | 2.899
C-C: COc1ccc2cc[c]nc2c1 + formyl radical, [CH]=O | 4.046
C-H: COc1ccc2ccc([C]=O)nc2c1 + hydrogen atom, [H] | 4.048
C-H: [CH2]Oc1ccc2ccc(C=O)nc2c1 + hydrogen atom, [H] | 4.272
C-O: methoxy radical, C[O] + O=Cc1ccc2cc[c]cc2n1 | 4.496
C-H: COc1ccc2[c]cc(C=O)nc2c1 + hydrogen atom, [H] | 4.879
C-H: COc1c[c]c2ccc(C=O)nc2c1 + hydrogen atom, [H] | 4.911
C-H: COc1[c]cc2ccc(C=O)nc2c1 + hydrogen atom, [H] | 4.973
C-H: COc1[c]c2nc(C=O)ccc2cc1 + hydrogen atom, [H] | 5.007
C-H: COc1ccc2c[c]c(C=O)nc2c1 + hydrogen atom, [H] | 5.009

### COC1CCCC(C(C)C)C1

C-O: methyl radical, [CH3] + CC(C)C1CCCC([O])C1 | 3.612
C-C: COC1C[CH]CCC1 + isopropyl radical, C[CH]C | 3.699
C-O: methoxy radical, C[O] + CC(C)C1C[CH]CCC1 | 3.749
C-C: C[CH]C1CCCC(OC)C1 + methyl radical, [CH3] | 3.777
C-H: CO[C]1CCCC(C(C)C)C1 + hydrogen atom, [H] | 4.113
C-H: [CH2]OC1CCCC(C(C)C)C1 + hydrogen atom, [H] | 4.129
C-H: COC1CCCC([C](C)C)C1 + hydrogen atom, [H] | 4.181
C-H: COC1CCC[C](C(C)C)C1 + hydrogen atom, [H] | 4.192
C-H: COC1CC[CH]C(C(C)C)C1 + hydrogen atom, [H] | 4.282
C-H: COC1C[CH]CC(C(C)C)C1 + hydrogen atom, [H] | 4.285
C-H: COC1[CH]C(C(C)C)CCC1 + hydrogen atom, [H] | 4.287
C-H: COC1[CH]CCC(C(C)C)C1 + hydrogen atom, [H] | 4.330
C-H: [CH2]C(C)C1CCCC(OC)C1 + hydrogen atom, [H] | 4.392

### COC(=O)CNC(=O)CSC

C-S: [CH2]C(=O)NCC(=O)OC + C[S] | 3.135
C-S: COC(=O)CNC(=O)C[S] + methyl radical, [CH3] | 3.265
C-C: COC(=O)CN[C]=O + [CH2]SC | 3.577
C-H: COC(=O)[CH]NC(=O)CSC + hydrogen atom, [H] | 3.686
C-C: CO[C]=O + [CH2]NC(=O)CSC | 3.791
C-O: methyl radical, [CH3] + CSCC(=O)NCC([O])=O | 3.867
C-H: COC(=O)CNC(=O)[CH]SC + hydrogen atom, [H] | 3.923
C-N: [CH2]C(=O)OC + CSCC([NH])=O | 4.085
C-H: [CH2]SCC(=O)NCC(=O)OC + hydrogen atom, [H] | 4.147
C-N: COC(=O)C[NH] + CSC[C]=O | 4.301
C-H: [CH2]OC(=O)CNC(=O)CSC + hydrogen atom, [H] | 4.333
C-O: methoxy radical, C[O] + CSCC(=O)NC[C]=O | 4.383
N-H: COC(=O)C[N]C(=O)CSC + hydrogen atom, [H] | 4.817

### CC(C)(C)CC(=O)Nc1cncnc1C(=O)O

C-C: tert-butyl radical, C[C](C)C + [CH2]C(=O)Nc1cncnc1C(=O)O | 3.603
C-C: methyl radical, [CH3] + C[C](C)CC(=O)Nc1cncnc1C(=O)O | 3.763
C-N: CC(C)(C)C[C]=O + [NH]c1cncnc1C(=O)O | 3.880
C-C: [CH2]C(C)(C)C + O=[C]Nc1cncnc1C(=O)O | 3.930
C-H: CC(C)(C)[CH]C(=O)Nc1cncnc1C(=O)O + hydrogen atom, [H] | 4.095
C-H: [CH2]C(C)(C)CC(=O)Nc1cncnc1C(=O)O + hydrogen atom, [H] | 4.462
C-C: CC(C)(C)CC(=O)Nc1[c]ncnc1 + O=[C]O | 4.517
C-H: CC(C)(C)CC(=O)Nc1[c]ncnc1C(=O)O + hydrogen atom, [H] | 4.691
N-H: CC(C)(C)CC(=O)[N]c1cncnc1C(=O)O + hydrogen atom, [H] | 4.808
C-H: CC(C)(C)CC(=O)Nc1cn[c]nc1C(=O)O + hydrogen atom, [H] | 4.809
C-O: CC(C)(C)CC(=O)Nc1cncnc1[C]=O + hydroxyl radical, [OH] | 5.001
O-H: CC(C)(C)CC(=O)Nc1cncnc1C([O])=O + hydrogen atom, [H] | 5.023
C-N: CC(C)(C)CC([NH])=O + O=C(O)c1[c]cncn1 | 5.148

### CC(CC[N+](=O)[O-])N(C)C

C-N: [CH2]CC(C)N(C)C + O=[N+][O-] | 2.752
C-N: C[N]C(C)CC[N+](=O)[O-] + methyl radical, [CH3] | 3.321
C-N: C[CH]CC[N+](=O)[O-] + C[N]C | 3.412
C-C: methyl radical, [CH3] + CN(C)[CH]CC[N+](=O)[O-] | 3.527
C-C: C[CH]N(C)C + [CH2]C[N+](=O)[O-] | 3.613
C-H: [CH2]N(C)C(C)CC[N+](=O)[O-] + hydrogen atom, [H] | 3.980
C-C: [CH2]C(C)N(C)C + [CH2][N+](=O)[O-] | 3.992
C-H: C[C](CC[N+](=O)[O-])N(C)C + hydrogen atom, [H] | 3.993
C-H: CC(C[CH][N+](=O)[O-])N(C)C + hydrogen atom, [H] | 4.194
C-H: CC([CH]C[N+](=O)[O-])N(C)C + hydrogen atom, [H] | 4.327
C-H: [CH2]C(CC[N+](=O)[O-])N(C)C + hydrogen atom, [H] | 4.430

### S=CS

C-S: [CH]=S + sulfanyl radical, [SH] | 3.275
S-H: [S]C=S + hydrogen atom, [H] | 3.486
C-H: S=[C]S + hydrogen atom, [H] | 3.837

### CN(C)CSCS(C)(=O)=O

C-S: [CH2]SCN(C)C + C[S](=O)=O | 2.853
C-S: [CH2]N(C)C + CS(=O)(=O)C[S] | 3.075
C-S: CN(C)CSC[S](=O)=O + methyl radical, [CH3] | 3.127
C-N: C[N]C + [CH2]SCS(C)(=O)=O | 3.323
C-S: CN(C)C[S] + [CH2]S(C)(=O)=O | 3.356
C-N: methyl radical, [CH3] + C[N]CSCS(C)(=O)=O | 3.500
C-H: CN(C)[CH]SCS(C)(=O)=O + hydrogen atom, [H] | 3.986
C-H: CN(C)CS[CH]S(C)(=O)=O + hydrogen atom, [H] | 4.073
C-H: [CH2]N(C)CSCS(C)(=O)=O + hydrogen atom, [H] | 4.135
C-H: [CH2]S(=O)(=O)CSCN(C)C + hydrogen atom, [H] | 4.537

### Cc1ccc(CC#CC(C)C)cc1

C-C: C[CH]C#CCc1ccc(C)cc1 + methyl radical, [CH3] | 3.379
C-H: Cc1ccc([CH]C#CC(C)C)cc1 + hydrogen atom, [H] | 3.409
C-H: C[C](C)C#CCc1ccc(C)cc1 + hydrogen atom, [H] | 3.769
C-H: [CH2]c1ccc(CC#CC(C)C)cc1 + hydrogen atom, [H] | 3.905
C-C: Cc1cc[c]cc1 + [CH2]C#CC(C)C | 3.948
C-H: [CH2]C(C)C#CCc1ccc(C)cc1 + hydrogen atom, [H] | 4.471
C-C: methyl radical, [CH3] + CC(C)C#CCc1cc[c]cc1 | 4.480
C-C: [CH2]c1ccc(C)cc1 + [C]#CC(C)C | 4.826
C-H: Cc1c[c]c(CC#CC(C)C)cc1 + hydrogen atom, [H] | 4.867
C-H: Cc1[c]cc(CC#CC(C)C)cc1 + hydrogen atom, [H] | 4.871
C-C: [C]#CCc1ccc(C)cc1 + isopropyl radical, C[CH]C | 5.335